**Computed effects of one substituent (isolated molecules, 298.15 K, ±0.02 eV)**

Bond dissociation enthalpy:

substituent: molecule; product; bond dissociation enthalpy (eV)
- amino: COC(=O)CC(=O)c1cccc(N)c1; COC(=O)CC(=O)c1c[c]cc(N)c1 + [H]; 4.890
- cyclopropyl: COC(=O)CC(=O)c1cccc(C2CC2)c1; COC(=O)CC(=O)c1c[c]cc(C2CC2)c1 + [H]; 4.894
- acetoxy: COC(=O)CC(=O)c1cccc(OC(C)=O)c1; COC(=O)CC(=O)c1c[c]cc(OC(C)=O)c1 + [H]; 4.898
- hydroxymethyl: COC(=O)CC(=O)c1cccc(CO)c1; COC(=O)CC(=O)c1c[c]cc(CO)c1 + [H]; 4.898
- carbamoyl: COC(=O)CC(=O)c1cccc(C(N)=O)c1; COC(=O)CC(=O)c1c[c]cc(C(N)=O)c1 + [H]; 4.900
- methylthio: COC(=O)CC(=O)c1cccc(SC)c1; COC(=O)CC(=O)c1c[c]cc(SC)c1 + [H]; 4.901
- ethynyl: C#Cc1cccc(C(=O)CC(=O)OC)c1; C#Cc1c[c]cc(C(=O)CC(=O)OC)c1 + [H]; 4.901
- methoxycarbonyl: COC(=O)CC(=O)c1cccc(C(=O)OC)c1; COC(=O)CC(=O)c1c[c]cc(C(=O)OC)c1 + [H]; 4.905
- carboxy: COC(=O)CC(=O)c1cccc(C(=O)O)c1; COC(=O)CC(=O)c1c[c]cc(C(=O)O)c1 + [H]; 4.910
- methylsulfonyl: COC(=O)CC(=O)c1cccc(S(C)(=O)=O)c1; COC(=O)CC(=O)c1c[c]cc(S(C)(=O)=O)c1 + [H]; 4.914
- fluoro: COC(=O)CC(=O)c1cccc(F)c1; COC(=O)CC(=O)c1c[c]cc(F)c1 + [H]; 4.918
- cyano: COC(=O)CC(=O)c1cccc(C#N)c1; COC(=O)CC(=O)c1c[c]cc(C#N)c1 + [H]; 4.922

Proton affinity:

substituent: molecule; product; proton affinity (eV)
- fluoro: CC(=O)NN1CCN(F)CC1; CC(=O)N[NH+]1CCN(F)CC1; 9.432
- bromo: CC(=O)NN1CCN(Br)CC1; CC(=O)N[NH+]1CCN(Br)CC1; 9.542
- carboxy: CC(=O)NN1CCN(C(=O)O)CC1; CC(=O)N[NH+]1CCN(C(=O)O)CC1; 9.557
- acetyl: CC(=O)NN1CCN(C(C)=O)CC1; CC(=O)N[NH+]1CCN(C(C)=O)CC1; 9.568
- ethynyl: C#CN1CCN(NC(C)=O)CC1; C#CN1CC[NH+](NC(C)=O)CC1; 9.594
- mercapto: CC(=O)NN1CCN(S)CC1; CC(=O)N[NH+]1CCN(S)CC1; 9.615
- cyclopropyl: CC(=O)NN1CCN(C2CC2)CC1; CC(=O)N[NH+]1CCN(C2CC2)CC1; 9.670
- carbamoyl: CC(=O)NN1CCN(C(N)=O)CC1; CC(=O)N[NH+]1CCN(C(N)=O)CC1; 9.709
- methylthio: CSN1CCN(NC(C)=O)CC1; CSN1CC[NH+](NC(C)=O)CC1; 9.738
- phenyl: CC(=O)NN1CCN(c2ccccc2)CC1; CC(=O)N[NH+]1CCN(c2ccccc2)CC1; 9.747
- H: CC(=O)NN1CCNCC1; CC(=O)N[NH+]1CCNCC1; 9.803
- tert-butyl: CC(=O)NN1CCN(C(C)(C)C)CC1; CC(=O)N[NH+]1CCN(C(C)(C)C)CC1; 9.881